**Conformers of CC[C@@H]1CCCN1C(=O)C1CCCC1, computed (gas phase, atoms numbered as in the SMILES, hydrogens last, ±0.004 eV)**

conformer: shape | relative energy (eV)
- 1: C1-C2-C3-C4 -76°; C6-N7-C8-O9 173°; N7-C8-C10-C11 -164° | 0.000
- 2: C1-C2-C3-C4 -75°; C6-N7-C8-O9 173°; N7-C8-C10-C11 -158° | 0.001
- 3: C1-C2-C3-C4 -65°; C6-N7-C8-O9 169°; N7-C8-C10-C11 -179° | 0.016
- 4: C1-C2-C3-C4 -65°; C6-N7-C8-O9 168°; N7-C8-C10-C11 91° | 0.022
- 5: C1-C2-C3-C4 57°; C6-N7-C8-O9 171°; N7-C8-C10-C11 -79° | 0.022